A distorted molecule: calculated positions (Å) and forces (eV/Å, ±0.009); atoms in the order of the SMILES, hydrogens last

# CC[C@H](F)Oc1ccccc1

Energy above the relaxed shape: 1.41 eV

atom x y z Fx Fy Fz
C1 -1.27 2.09 2.12 0.01 0.00 -0.01
C2 -0.20 2.59 1.16 0.01 0.01 0.02
C3 0.54 1.45 0.50 0.02 0.05 0.03
F4 1.57 1.97 -0.27 0.00 0.00 0.00
O5 -0.34 0.76 -0.31 0.11 -0.01 0.03
C6 0.01 -0.50 -0.72 -0.07 0.96 0.33
C7 1.32 -0.98 -0.71 0.04 -0.05 0.02
C8 1.56 -2.28 -1.14 1.06 -0.14 0.11
C9 0.53 -3.09 -1.59 4.91 -0.51 0.59
C10 -0.61 -2.46 -1.54 -8.87 -6.86 -3.91
C11 -1.03 -1.30 -1.18 0.50 4.73 1.80
H12 -0.84 1.48 2.91 0.00 -0.01 0.01
H13 -1.78 2.93 2.58 0.00 0.01 0.00
H14 -2.01 1.49 1.59 -0.01 0.00 0.00
H15 0.54 3.20 1.68 -0.01 -0.01 -0.01
H16 -0.63 3.20 0.37 0.00 0.00 0.00
H17 1.00 0.78 1.22 -0.01 0.01 -0.01
H18 2.14 -0.35 -0.40 0.00 0.01 0.00
H19 2.57 -2.66 -1.13 0.09 0.09 0.04
H20 0.73 -4.10 -1.93 -0.39 0.10 -0.03
H21 -1.59 -3.21 -1.96 2.62 1.99 1.13
H22 -2.03 -0.89 -1.18 -0.01 -0.38 -0.14